# Bond lengths and angles (calculated, gas phase, atoms numbered as in the SMILES, hydrogens last)

## C=C[C@H](S/C=C/CF)c1ccc(N)cc1

| bond | length (Å) |
| --- | --- |
| C1=C2 | 1.331 |
| C2-C3 | 1.500 |
| C3-S4 | 1.838 |
| S4-C5 | 1.746 |
| C5=C6 | 1.336 |
| C6-C7 | 1.486 |
| C7-F8 | 1.394 |
| C3-C9 | 1.506 |
| C9:C10 | 1.391 |
| C10:C11 | 1.390 |
| C11:C12 | 1.394 |
| C12-N13 | 1.395 |
| C12:C14 | 1.399 |
| C14:C15 | 1.385 |
| C15:C9 | 1.396 |

| angle | value (degrees) |
| --- | --- |
| C1-C2-C3 | 123.4 |
| C2-C3-S4 | 105.7 |
| C2-C3-C9 | 112.6 |
| S4-C3-C9 | 112.7 |
| C3-S4-C5 | 101.0 |
| S4-C5-C6 | 122.9 |
| C5-C6-C7 | 121.8 |
| C6-C7-F8 | 110.1 |
| C3-C9-C10 | 120.1 |
| C3-C9-C15 | 121.7 |
| C10-C9-C15 | 118.1 |
| C9-C10-C11 | 121.3 |
| C10-C11-C12 | 120.3 |
| C11-C12-N13 | 120.8 |

## C#CCC[SiH2]C(=O)O

| bond | length (Å) |
| --- | --- |
| C1#C2 | 1.206 |
| C2-C3 | 1.462 |
| C3-C4 | 1.538 |
| C4-Si5 | 1.866 |
| Si5-C6 | 1.916 |
| C6=O7 | 1.209 |
| C6-O8 | 1.351 |

| angle | value (degrees) |
| --- | --- |
| C1-C2-C3 | 178.2 |
| C2-C3-C4 | 112.5 |
| C3-C4-Si5 | 115.0 |
| C4-Si5-C6 | 106.8 |
| Si5-C6-O7 | 123.8 |
| Si5-C6-O8 | 114.3 |
| O7-C6-O8 | 121.8 |

## CC(=O)O[C@H](Cc1ccco1)C1CCC1

| bond | length (Å) |
| --- | --- |
| C1-C2 | 1.500 |
| C2=O3 | 1.205 |
| C2-O4 | 1.345 |
| O4-C5 | 1.444 |
| C5-C6 | 1.529 |
| C6-C7 | 1.484 |
| C7:C8 | 1.357 |
| C8:C9 | 1.433 |
| C9:C10 | 1.354 |
| C10:O11 | 1.361 |
| C5-C12 | 1.508 |
| C12-C13 | 1.546 |
| C13-C14 | 1.546 |
| C14-C15 | 1.545 |
| O11:C7 | 1.366 |
| C15-C12 | 1.544 |

| angle | value (degrees) |
| --- | --- |
| C1-C2-O3 | 125.3 |
| C1-C2-O4 | 110.7 |
| O3-C2-O4 | 124.0 |
| C2-O4-C5 | 116.4 |
| O4-C5-C6 | 108.3 |
| O4-C5-C12 | 107.3 |
| C6-C5-C12 | 113.3 |
| C5-C6-C7 | 112.6 |
| C6-C7-C8 | 133.0 |
| C6-C7-O11 | 117.0 |
| C8-C7-O11 | 109.9 |
| C7-C8-C9 | 106.6 |
| C8-C9-C10 | 106.0 |
| C9-C10-O11 | 110.6 |

## CN(C)c1nc[nH]c1NC(=O)C1(OC(F)(F)F)OCCCO1

| bond | length (Å) |
| --- | --- |
| C1-N2 | 1.461 |
| N2-C3 | 1.461 |
| N2-C4 | 1.410 |
| C4:N5 | 1.377 |
| N5:C6 | 1.312 |
| C6:N7 | 1.363 |
| N7:C8 | 1.365 |
| C8-N9 | 1.388 |
| N9-C10 | 1.348 |
| C10=O11 | 1.214 |
| C10-C12 | 1.547 |
| C12-O13 | 1.465 |
| O13-C14 | 1.348 |
| C14-F15 | 1.330 |
| C14-F16 | 1.334 |
| C14-F17 | 1.325 |
| C12-O18 | 1.356 |
| O18-C19 | 1.437 |
| C19-C20 | 1.513 |
| C20-C21 | 1.512 |
| C21-O22 | 1.436 |
| C8:C4 | 1.366 |
| O22-C12 | 1.374 |

| angle | value (degrees) |
| --- | --- |
| C1-N2-C3 | 110.6 |
| C1-N2-C4 | 111.6 |
| C3-N2-C4 | 111.7 |
| N2-C4-N5 | 125.5 |
| N2-C4-C8 | 125.0 |
| N5-C4-C8 | 109.6 |
| C4-N5-C6 | 105.4 |
| N5-C6-N7 | 112.2 |
| C6-N7-C8 | 106.2 |
| N7-C8-N9 | 124.5 |
| N7-C8-C4 | 106.7 |
| N9-C8-C4 | 128.8 |
| C8-N9-C10 | 124.3 |
| N9-C10-O11 | 125.1 |

## COP(=O)(CC(=O)NC[N+](=O)[O-])OC

| bond | length (Å) |
| --- | --- |
| C1-O2 | 1.438 |
| O2-P3 | 1.569 |
| P3=O4 | 1.469 |
| P3-C5 | 1.798 |
| C5-C6 | 1.519 |
| C6=O7 | 1.213 |
| C6-N8 | 1.370 |
| N8-C9 | 1.405 |
| C9-N10 | 1.529 |
| N10=O11 | 1.216 |
| N10-O12 | 1.217 |
| P3-O13 | 1.575 |
| O13-C14 | 1.442 |

| angle | value (degrees) |
| --- | --- |
| C1-O2-P3 | 118.7 |
| O2-P3-O4 | 116.9 |
| O2-P3-C5 | 100.8 |
| O2-P3-O13 | 102.1 |
| O4-P3-C5 | 112.9 |
| O4-P3-O13 | 114.4 |
| C5-P3-O13 | 108.3 |
| P3-C5-C6 | 115.5 |
| C5-C6-O7 | 122.1 |
| C5-C6-N8 | 115.2 |
| O7-C6-N8 | 122.6 |
| C6-N8-C9 | 118.8 |
| N8-C9-N10 | 113.2 |
| C9-N10-O11 | 118.8 |

## CC[C@](O)(Cc1ccc(N)cc1)OC

| bond | length (Å) |
| --- | --- |
| C1-C2 | 1.521 |
| C2-C3 | 1.523 |
| C3-O4 | 1.406 |
| C3-C5 | 1.534 |
| C5-C6 | 1.503 |
| C6:C7 | 1.395 |
| C7:C8 | 1.391 |
| C8:C9 | 1.394 |
| C9-N10 | 1.398 |
| C9:C11 | 1.397 |
| C11:C12 | 1.386 |
| C3-O13 | 1.416 |
| O13-C14 | 1.416 |
| C12:C6 | 1.397 |

| angle | value (degrees) |
| --- | --- |
| C1-C2-C3 | 113.9 |
| C2-C3-O4 | 105.5 |
| C2-C3-C5 | 112.4 |
| C2-C3-O13 | 112.4 |
| O4-C3-C5 | 111.1 |
| O4-C3-O13 | 110.9 |
| C5-C3-O13 | 104.7 |
| C3-C5-C6 | 112.8 |
| C5-C6-C7 | 120.9 |
| C5-C6-C12 | 121.4 |
| C7-C6-C12 | 117.7 |
| C6-C7-C8 | 121.5 |
| C7-C8-C9 | 120.3 |
| C8-C9-N10 | 120.8 |